A distorted molecule: calculated positions (Å) and forces (eV/Å, ±0.009); atoms in the order of the SMILES, hydrogens last

## FC[C@H]1CC[C@H]1c1ccc(F)cc1

Energy above the relaxed shape: 0.688 eV

atom  x (Å)   y (Å)   z (Å)   Fx (eV/Å)  Fy (eV/Å)  Fz (eV/Å)
F1    -0.522  -2.015  -1.483  0.412      -0.355     0.453
C2    0.051   -2.296  -0.217  -0.676     2.928      -0.578
C3    1.286   -1.475  0.017   -0.270     1.544      -1.206
C4    2.226   -1.292  -1.246  -1.592     -0.936     0.800
C5    1.656   0.088   -1.517  -1.442     0.287      1.130
C6    1.084   0.143   -0.029  2.719      -1.539     -0.064
C7    -0.170  0.747   0.386   -2.305     0.333      -2.325
C8    -0.342  1.264   1.639   1.016      0.741      2.607
C9    -1.478  1.863   2.145   -2.656     -0.396     -4.122
C10   -2.561  1.915   1.161   0.672      0.658      3.352
F11   -3.746  2.470   1.560   0.672      -0.254     -0.240
C12   -2.477  1.407   -0.088  1.065      -0.445     -0.682
C13   -1.277  0.841   -0.517  0.968      -0.199     1.572
H14   0.271   -3.292  -0.146  0.441      -2.641     -0.210
H15   -0.719  -2.046  0.498   -0.225     0.066      0.321
H16   1.733   -1.853  0.921   0.344      -0.028     0.350
H17   3.216   -1.298  -0.899  1.478      0.181      0.212
H18   2.092   -2.067  -1.993  0.062      0.075      -0.275
H19   2.336   0.897   -1.766  -0.106     -0.030     -0.249
H20   0.776   0.023   -2.165  0.552      0.152      -0.285
H21   1.909   0.543   0.605   -0.530     -0.222     -0.286
H22   0.497   1.258   2.333   0.114      -0.220     -0.232
H23   -1.655  2.311   3.080   0.258      0.244      1.004
H24   -3.305  1.452   -0.737  -0.881     0.106      -0.590
H25   -1.187  0.403   -1.486  -0.091     -0.052     -0.455